Computed electron affinities of radicals (gas phase, 298.15 K, from a machine-learned potential, ±0.017 eV):

{"radical": "C1=C[N]CC1", "anion": "C1=C[N-]CC1", "electron_affinity_ev": 0.791}